Calculated interaction energies of C#CC[SiH2]C#C and CCl (chloromethane), H···Cl (isolated molecules, molecules kept rigid in the shapes that they have in contact, zero with the same shapes far apart, machine-learned potential, ±0.1 kcal/mol)

distance (Å),energy (kcal/mol)
2.35,-1.7
2.55,-3.3
2.75,-3.6
2.95,-3.4
3.15,-3.0
3.45,-2.3
3.75,-1.7
4.25,-1.0
4.75,-0.6
5.75,-0.3
6.75,-0.1
8.75,0.0